Tautomers (calculated, isolated molecules, 298.15 K, ±0.4 kcal/mol):

{"tautomer_a": "CS(=O)(=O)C1CNN=N1", "tautomer_b": "CS(=O)(=O)C1CN=NN1", "delta_h_a_to_b_kcal_per_mol": -1.7, "delta_g_a_to_b_kcal_per_mol": -1.1}
{"tautomer_a": "CC(C)(C=CO)[N+](=O)[O-]", "tautomer_b": "CC(C)(CC=O)[N+](=O)[O-]", "delta_h_a_to_b_kcal_per_mol": -6.3, "delta_g_a_to_b_kcal_per_mol": -7.1}
{"tautomer_a": "CSC=C(O)Cl", "tautomer_b": "CSCC(=O)Cl", "delta_h_a_to_b_kcal_per_mol": -18.4, "delta_g_a_to_b_kcal_per_mol": -18.2}
{"tautomer_a": "Cc1cc(CN)[nH]n1", "tautomer_b": "Cc1cc(CN)n[nH]1", "delta_h_a_to_b_kcal_per_mol": 1.3, "delta_g_a_to_b_kcal_per_mol": 0.8}